Geometry and vibrations, calculated (isolated molecules, Å, at the energy minimum)

O=C1N[C@H](c2ccc(C(F)(F)F)cc2)[C@H]1[SiH3], C10H10F3NOSi

Harmonic vibrations (cm^-1): 7, 29, 40, 49, 99, 130, 139, 154, 178, 224, 266, 279, 393, 407, 412, 420, 439, 486, 530, 577, 584, 593, 616, 635, 648, 683, 745, 760, 781, 835, 853, 859, 883, 935, 940, 961, 965, 979, 996, 1000, 1036, 1048, 1091, 1128, 1142, 1155, 1179, 1198, 1204, 1208, 1242, 1267, 1320, 1340, 1359, 1380, 1392, 1455, 1560, 1632, 1670, 1851, 2252, 2256, 2282, 3041, 3092, 3178, 3188, 3208, 3214, 3608
Zero-point energy: 113.9 kcal/mol
Entropy at 298.15 K (vibrations below 60 cm^-1 counted as 60): 521.3 J/(mol K)
Rotational constants (GHz): 1.203, 0.189, 0.177

26
O=C1N[C@H](c2ccc(C(F)(F)F)cc2)[C@H]1[SiH3]
C -0.325 0.305 -0.122
H -0.898 -0.240 -2.106
H 1.415 1.497 0.274
F -0.111 0.794 4.793
H 1.833 -1.042 -0.993
C -1.468 -0.269 0.427
C 1.248 -0.806 -1.883
C 0.530 1.041 0.698
C -0.002 0.084 -1.571
Si 0.954 -2.322 -2.945
N 0.696 1.175 -2.250
H 0.176 -3.305 -2.165
H 0.166 -1.912 -4.124
C -1.757 -0.120 1.779
H -2.138 -0.837 -0.204
H -2.644 -0.569 2.201
O 2.745 0.671 -3.302
F -1.794 2.013 4.244
H 0.352 2.049 -2.616
C 0.248 1.195 2.046
F -2.048 -0.107 4.508
C -0.896 0.611 2.585
H 0.914 1.762 2.681
C -1.213 0.823 4.035
C 1.783 0.426 -2.627
H 2.233 -2.916 -3.363

COC(=O)c1cccnc1C(C)C, C10H13NO2

Harmonic vibrations (cm^-1): 34, 70, 87, 125, 145, 166, 200, 218, 244, 257, 278, 330, 350, 363, 409, 456, 536, 564, 607, 670, 756, 780, 798, 843, 849, 917, 938, 979, 982, 999, 1006, 1061, 1102, 1115, 1140, 1162, 1180, 1186, 1221, 1235, 1259, 1298, 1315, 1339, 1390, 1396, 1415, 1471, 1479, 1487, 1493, 1496, 1497, 1508, 1508, 1521, 1614, 1633, 1779, 3034, 3040, 3066, 3100, 3111, 3115, 3126, 3138, 3148, 3169, 3180, 3207, 3222
Zero-point energy: 135.7 kcal/mol
Entropy at 298.15 K (vibrations below 60 cm^-1 counted as 60): 468.3 J/(mol K)
Rotational constants (GHz): 1.077, 0.674, 0.458

26
COC(=O)c1cccnc1C(C)C
H 2.226 -1.255 1.634
C -0.389 -0.771 1.434
H -0.486 2.947 -1.051
O 0.111 -0.940 2.672
H -1.617 0.877 -0.173
C -0.846 -1.395 3.634
H -1.652 -0.673 3.736
H -1.987 2.565 -1.900
O -1.550 -0.964 1.168
C 0.667 -0.357 0.471
H -1.737 -1.152 -1.558
H -0.423 2.206 -2.647
H -2.648 0.158 -2.315
H -1.045 -0.266 -2.931
N 1.335 0.654 -1.589
C -1.650 -0.174 -2.028
C 0.374 0.359 -0.705
C -0.970 2.225 -1.708
C 1.988 -0.724 0.725
H -0.298 -1.492 4.564
H 4.001 -0.690 -0.041
H 3.314 0.522 -2.105
H -1.263 -2.351 3.330
C 2.970 -0.413 -0.198
C 2.586 0.268 -1.345
C -1.011 0.837 -1.076

ONc1ccc[nH]1, C4H6N2O

Harmonic vibrations (cm^-1): 67, 160, 297, 398, 414, 498, 629, 648, 720, 742, 808, 846, 877, 895, 991, 1018, 1050, 1108, 1141, 1278, 1309, 1353, 1430, 1452, 1493, 1528, 1614, 3249, 3261, 3279, 3530, 3685, 3826
Zero-point energy: 65.2 kcal/mol
Entropy at 298.15 K (vibrations below 60 cm^-1 counted as 60): 334.7 J/(mol K)
Rotational constants (GHz): 7.014, 1.961, 1.683

13
ONc1ccc[nH]1
H -1.219 0.382 2.031
H 1.235 -1.325 -2.215
C 0.593 -0.758 -1.565
H 1.101 0.539 2.953
C -0.933 0.597 -0.611
O 0.611 1.025 2.286
H -1.720 1.315 -0.459
H -0.747 0.409 -2.834
C -0.419 0.127 -1.850
N 0.698 -0.853 -0.206
N -0.309 0.015 1.785
H 1.330 -1.442 0.302
C -0.222 -0.031 0.384

C[C@H](/C=N/O)Oc1cc(OCc2nncn2C)ncn1, C11H14N6O3

Harmonic vibrations (cm^-1): 15, 24, 37, 53, 56, 73, 85, 112, 131, 177, 195, 203, 219, 226, 236, 244, 254, 267, 337, 358, 402, 416, 453, 478, 488, 540, 624, 640, 662, 683, 688, 715, 717, 780, 807, 839, 844, 858, 894, 939, 952, 966, 980, 997, 1003, 1007, 1009, 1044, 1065, 1077, 1085, 1118, 1158, 1195, 1202, 1227, 1243, 1265, 1278, 1288, 1319, 1360, 1361, 1376, 1381, 1398, 1425, 1439, 1446, 1462, 1469, 1493, 1495, 1498, 1504, 1508, 1522, 1562, 1579, 1607, 1646, 1702, 3062, 3064, 3070, 3084, 3141, 3141, 3147, 3149, 3154, 3160, 3192, 3238, 3265, 3842
Zero-point energy: 166.1 kcal/mol
Entropy at 298.15 K (vibrations below 60 cm^-1 counted as 60): 599.6 J/(mol K)
Rotational constants (GHz): 0.928, 0.113, 0.110

34
C[C@H](/C=N/O)Oc1cc(OCc2nncn2C)ncn1
C 0.055 -3.258 -0.484
H 0.668 -3.023 -1.354
N -2.014 -3.915 -1.750
H -1.251 -2.447 -3.024
N 1.981 1.033 0.796
H 1.444 6.641 -0.946
H -2.500 -1.884 -1.901
H -3.661 -5.142 -2.371
H 0.186 3.725 3.658
N 1.609 -1.204 0.055
C 0.308 -1.038 0.280
H 1.938 3.451 -0.310
H -2.940 -2.895 -3.293
H 2.013 2.947 2.198
C 0.422 4.289 2.759
C 1.114 3.386 1.768
C 0.671 1.159 1.014
C 1.478 4.046 0.473
H 1.072 5.121 3.017
O 1.668 5.708 -0.951
H -0.495 4.690 2.335
O -0.535 -2.049 0.021
O 0.185 2.311 1.489
C -2.186 -2.709 -2.534
N 1.250 5.287 0.316
H -1.293 0.253 0.956
C -2.794 -5.028 -1.743
C -0.238 0.139 0.770
H 3.431 -0.267 0.153
N -2.350 -5.912 -0.889
C -1.055 -4.178 -0.818
C 2.371 -0.150 0.330
N -1.236 -5.364 -0.292
H 0.684 -3.724 0.270